Conformers (computed, gas phase, atoms numbered as in the SMILES, hydrogens last, ±0.4 kJ/mol)

N#C[C@@H](Br)n1nnc(B(O)O)n1

conformer: shape, ΔE (kJ/mol)
- 1: C2-C3-N5-N6 -40°; N7-C8-B9-O10 -1°; C8-B9-O10-H14 0°; C8-B9-O11-H15 180°, 0.00
- 2: C2-C3-N5-N6 -40°; N7-C8-B9-O10 0°; C8-B9-O10-H14 0°; C8-B9-O11-H15 0°, 3.14
- 3: C2-C3-N5-N6 52°; N7-C8-B9-O10 1°; C8-B9-O10-H14 0°; C8-B9-O11-H15 0°, 18.38
- 4: C2-C3-N5-N6 136°; N7-C8-B9-O10 0°; C8-B9-O10-H14 -180°; C8-B9-O11-H15 180°, 20.83

N#C[C@@H](C#COC(F)(F)F)Oc1nc[nH]n1

- 1: C5-O6-C7-F8 61°; C2-C3-O11-C12 73°; C3-O11-C12-N13 -176°, 0.00
- 2: C5-O6-C7-F8 -180°; C2-C3-O11-C12 74°; C3-O11-C12-N13 -177°, 0.08
- 3: C5-O6-C7-F8 -178°; C2-C3-O11-C12 163°; C3-O11-C12-N13 175°, 1.03
- 4: C5-O6-C7-F8 -62°; C2-C3-O11-C12 162°; C3-O11-C12-N13 176°, 1.62